Computed bonds broken and formed (gas phase, 298.15 K, bond dissociation enthalpies in kJ/mol, machine-learned potential, ±2 kJ/mol):

Cc1csc(C)n1 + OO → Cc1csc(CO)n1 + O: ΔH -253.5 kJ/mol
  broken: C-H in Cc1csc(C)n1 371.0, O-O in OO 209.5
  formed: C-O in Cc1csc(CO)n1 337.6, H-O in O 496.4